## Reaction enthalpies from bond strengths, computed (gas phase, 298.15 K, bond dissociation enthalpies in kJ/mol, from a machine-learned potential, ±2 kJ/mol)

COc1cnn[nH]1 + chlorine, ClCl → hydrogen chloride, Cl + ClCOc1cnn[nH]1
Broken: H-C in COc1cnn[nH]1 416.5, Cl-Cl in chlorine, ClCl 242.0
Formed: H-Cl in hydrogen chloride, Cl 431.1, C-Cl in ClCOc1cnn[nH]1 346.2
ΔH = 658.5 - 777.3 = -118.8 kJ/mol

CS(=O)(=O)OCCO + chloromethane, CCl → methane, C + O=S(=O)(CCl)OCCO
Broken: H-C in CS(=O)(=O)OCCO 439.3, C-Cl in chloromethane, CCl 349.7
Formed: H-C in methane, C 438.0, C-Cl in O=S(=O)(CCl)OCCO 338.2
ΔH = 789.0 - 776.2 = 12.8 kJ/mol

CC(CN)C[N+](=O)[O-] + water, O → hydroxylamine, NO + CC(C)C[N+](=O)[O-]
Broken: N-C in CC(CN)C[N+](=O)[O-] 364.1, O-H in water, O 496.4
Formed: N-O in hydroxylamine, NO 265.9, C-H in CC(C)C[N+](=O)[O-] 427.4
ΔH = 860.5 - 693.3 = 167.2 kJ/mol